**Proton affinity by substituent, computed (gas phase, 298.15 K, from a machine-learned potential, ±3 kJ/mol)**

substituent: molecule; product; proton affinity (kJ/mol)
chloro: O=S(=O)(NCc1ccccc1)c1cccc(Cl)c1; O=S(=[OH+])(NCc1ccccc1)c1cccc(Cl)c1; 829.7
bromo: O=S(=O)(NCc1ccccc1)c1cccc(Br)c1; O=S(=[OH+])(NCc1ccccc1)c1cccc(Br)c1; 830.7
fluoro: O=S(=O)(NCc1ccccc1)c1cccc(F)c1; O=S(=[OH+])(NCc1ccccc1)c1cccc(F)c1; 832.7
mercapto: O=S(=O)(NCc1ccccc1)c1cccc(S)c1; O=S(=[OH+])(NCc1ccccc1)c1cccc(S)c1; 839.8
H: O=S(=O)(NCc1ccccc1)c1ccccc1; O=S(=[OH+])(NCc1ccccc1)c1ccccc1; 843.7
methyl: Cc1cccc(S(=O)(=O)NCc2ccccc2)c1; Cc1cccc(S(=O)(=[OH+])NCc2ccccc2)c1; 844.7
hydroxy: O=S(=O)(NCc1ccccc1)c1cccc(O)c1; O=S(=[OH+])(NCc1ccccc1)c1cccc(O)c1; 845.5
amino: Nc1cccc(S(=O)(=O)NCc2ccccc2)c1; Nc1cccc(S(=O)(=[OH+])NCc2ccccc2)c1; 855.6